**Calculated enthalpies of isomers (gas phase, 298.15 K, ±0.9 kJ/mol)**

C4H9NOS2

isomer: ΔH relative to the lowest isomer listed (kJ/mol)
CO/C(CS)=N/CS: 0.0
CO/C(CS)=N\CS: 14.7

C19H27NO2S

O=S(=O)(c1cccc2c1CCCC2)[C@@H]1CC[C@H]2CCNC[C@@H]2C1: 0.0
O=S(=O)(c1cccc2c1CCCC2)[C@@H]1CC[C@@H]2CCNC[C@H]2C1: 7.3
O=S(=O)(c1cccc2c1CCCC2)[C@@H]1CC[C@H]2CCNC[C@H]2C1: 11.5
O=S(=O)(c1cccc2c1CCCC2)[C@@H]1CC[C@@H]2CCNC[C@@H]2C1: 14.5

C6H9ClO

C/C=C/C(=O)CCCl: 0.0
C/C=C\C(=O)CCCl: 9.5

C7H12O4S2

C=C[C@@H](O/C=C/S(C)(=O)=O)[S@](C)=O: 0.0
C=C[C@@H](O/C=C/S(C)(=O)=O)[S@@](C)=O: 4.9
C=C[C@@H](O/C=C\S(C)(=O)=O)[S@](C)=O: 7.2
C=C[C@@H](O/C=C\S(C)(=O)=O)[S@@](C)=O: 13.8